Computed proton affinities of C=C(C)n1ccnn1 (gas phase, 298.15 K, machine-learned potential, ±1.9 kJ/mol)

ion formed	atom	proton affinity (kJ/mol)
C=C(C)n1cc[nH+]n1	N	918
C=C(C)n1ccn[nH+]1	N	872